Calculated electron affinities of radicals (gas phase, 298.15 K, from a machine-learned potential, ±0.6 kcal/mol)

radical: anion; electron affinity (kcal/mol)
CC(C)(C)[CH]S(=O)(=O)NCC(C)(C)C: CC(C)(C)[CH-]S(=O)(=O)NCC(C)(C)C; 45.8
CC(C)(C)CNS(=O)(=O)[CH]Br: CC(C)(C)CNS(=O)(=O)[CH-]Br; 56.9
CC(C)(C)C[N]S(=O)(=O)CC(C)(C)C: CC(C)(C)C[N-]S(=O)(=O)CC(C)(C)C; 68.9
CC(C)(C)CNS(=O)(=O)[CH]C(=O)O: CC(C)(C)CNS(=O)(=O)[CH-]C(=O)O; 75.3
CC(C)(C)C[N]S(=O)(=O)CBr: CC(C)(C)C[N-]S(=O)(=O)CBr; 77.0
CC(C)(C)C[N]S(=O)(=O)CC(=O)O: CC(C)(C)C[N-]S(=O)(=O)CC(=O)O; 86.5
CC(C)(C)CNS(=O)(=O)CC([O])=O: CC(C)(C)CNS(=O)(=O)CC(=O)[O-]; 102.4